# Conformers, calculated (isolated molecules, atoms numbered as in the SMILES, hydrogens last, machine-learned potential, ±0.4 kJ/mol)

## C[C@H]1N[C@]2(Cl)CC[C@@H]2CCCN1CNc1cc[nH]c1

conformer	shape	relative energy (kJ/mol)
1	C11-N12-C13-N14 65°; N12-C13-N14-C15 -178°; C13-N14-C15-C16 -173°	0.00
2	C11-N12-C13-N14 65°; N12-C13-N14-C15 -179°; C13-N14-C15-C16 15°	4.72
3	C11-N12-C13-N14 59°; N12-C13-N14-C15 80°; C13-N14-C15-C16 160°	5.02
4	C11-N12-C13-N14 151°; N12-C13-N14-C15 -168°; C13-N14-C15-C16 -18°	8.03
5	C11-N12-C13-N14 -65°; N12-C13-N14-C15 -179°; C13-N14-C15-C16 25°	10.89

## C[C@H]1N[C@@]2(Cl)CC[C@H]2CCCN1CNc1cc[nH]c1

conformer	shape	relative energy (kJ/mol)
1	C11-N12-C13-N14 -164°; N12-C13-N14-C15 -96°; C13-N14-C15-C16 -49°	0.00
2	C11-N12-C13-N14 -165°; N12-C13-N14-C15 174°; C13-N14-C15-C16 -169°	2.48
3	C11-N12-C13-N14 -59°; N12-C13-N14-C15 -85°; C13-N14-C15-C16 18°	5.29
4	C11-N12-C13-N14 -73°; N12-C13-N14-C15 179°; C13-N14-C15-C16 -168°	10.02

## C[C@H]1N[C@H]2CC[C@@](N(C)C)(S(C)(=O)=O)[C@]2(Br)[C@H]1C#N

conformer	shape	relative energy (kJ/mol)
1	C6-C7-N8-C9 32°; C6-C7-S11-C12 152°	0.00
2	C6-C7-N8-C9 167°; C6-C7-S11-C12 31°	6.73
3	C6-C7-N8-C9 167°; C6-C7-S11-C12 152°	15.40
4	C6-C7-N8-C9 170°; C6-C7-S11-C12 -79°	15.89